**Reaction enthalpies from bond strengths, calculated (gas phase, 298.15 K, bond dissociation enthalpies in kcal/mol, from a machine-learned potential, ±0.5 kcal/mol)**

COCCCCC1CC1 + S → COCCCCS + C1CC1
Broken: C-C in COCCCCC1CC1 98.2, S-H in S 90.9
Formed: C-S in COCCCCS 74.8, C-H in C1CC1 108.7
ΔH = 189.1 - 183.5 = 5.6 kcal/mol